## Reaction enthalpies from bond strengths (computed, isolated molecules, 298.15 K, bond dissociation enthalpies in kcal/mol, machine-learned potential, ±0.5 kcal/mol)

N#Cc1cncc([N+](=O)[O-])c1 + F -> O=[N+]([O-])c1cncc(F)c1 + C#N
Broken: C-C in N#Cc1cncc([N+](=O)[O-])c1 130.7, F-H in F 136.3
Formed: C-F in O=[N+]([O-])c1cncc(F)c1 124.8, C-H in C#N 126.3
ΔH = 267.0 - 251.1 = 15.9 kcal/mol